Computed reaction thermochemistry (isolated molecules, 298.15 K, from a machine-learned potential, ±0.8 kcal/mol):

reaction: heat of reaction (kcal/mol), ΔG (kcal/mol)
O=C(CC1CC1)c1cccc([N+](=O)[O-])c1 + C → CC(=O)c1cccc([N+](=O)[O-])c1 + CC1CC1: 2.3, 0.0
O=C(CC1CC1)c1ccccc1 + NO → ON=C(CC1CC1)c1ccccc1 + O: -10.0, -8.2
O=C(CCO)c1cccc(Br)c1 + O[N+](=O)[O-] → O=C(CCO)c1ccc([N+](=O)[O-])c(Br)c1 + O: -22.1, -20.7
O=C(CCO)c1cccc([N+](=O)[O-])c1 + C → CCC(=O)c1cccc([N+](=O)[O-])c1 + CO: 7.0, 4.4
O=C(CCc1ccccc1)c1cccc(CO)c1 + C → CC(=O)c1cccc(CO)c1 + CCc1ccccc1: 4.7, 0.5
O=C(CCc1ccccc1)c1cccc(Cl)c1 + O[N+](=O)[O-] → O=C(CCc1ccccc1)c1cc(Cl)ccc1[N+](=O)[O-] + O: -25.8, -23.9
O=C(CCc1ccccc1)c1cccc(F)c1 + ClCl → O=C(CCc1ccccc1)c1cc(F)ccc1Cl + Cl: -25.5, -24.7
O=C(CCc1ccccc1)c1cccc(S)c1 + C → CCC(=O)c1cccc(S)c1 + Cc1ccccc1: 3.4, -0.7
O=C(CCl)c1cccc(Br)c1 + O → O=C(CO)c1cccc(Br)c1 + Cl: 0.8, 1.5
O=C(CCl)c1cccc(C2CC2)c1 + C → CCCl + O=Cc1cccc(C2CC2)c1: 4.1, 1.8
O=C(CCl)c1cccc(CO)c1 + C → Cc1cccc(CO)c1 + O=CCCl: 9.8, 6.0
O=C(CCl)c1cccc(Cl)c1 + O → O=C(CO)c1cccc(Cl)c1 + Cl: 0.8, 1.5